# Conformers, computed (gas phase, atoms numbered as in the SMILES, hydrogens last, machine-learned potential, ±0.1 kcal/mol)

## C=C(C)/C=C/[C@H](O)c1ccncc1

| conformer | shape | energy above the lowest (kcal/mol) |
| --- | --- | --- |
| 1 | C1-C2-C4-C5 180°; C4-C5-C6-O7 -119°; C5-C6-O7-H22 51°; C5-C6-C8-C9 -64° | 0.00 |
| 2 | C1-C2-C4-C5 180°; C4-C5-C6-O7 2°; C5-C6-O7-H22 -175°; C5-C6-C8-C9 -116° | 1.02 |
| 3 | C1-C2-C4-C5 180°; C4-C5-C6-O7 -124°; C5-C6-O7-H22 -176°; C5-C6-C8-C9 -91° | 1.04 |
| 4 | C1-C2-C4-C5 180°; C4-C5-C6-O7 -112°; C5-C6-O7-H22 -55°; C5-C6-C8-C9 -40° | 1.52 |

## C=C(C)/C=C\[C@H](O)c1ccncc1

| conformer | shape | energy above the lowest (kcal/mol) |
| --- | --- | --- |
| 1 | C1-C2-C4-C5 -43°; C4-C5-C6-O7 -128°; C5-C6-O7-H22 61°; C5-C6-C8-C9 -38° | 0.00 |
| 2 | C1-C2-C4-C5 -176°; C4-C5-C6-O7 -129°; C5-C6-O7-H22 56°; C5-C6-C8-C9 -56° | 0.43 |
| 3 | C1-C2-C4-C5 53°; C4-C5-C6-O7 -112°; C5-C6-O7-H22 48°; C5-C6-C8-C9 116° | 0.61 |
| 4 | C1-C2-C4-C5 -52°; C4-C5-C6-O7 -131°; C5-C6-O7-H22 -173°; C5-C6-C8-C9 -116° | 0.89 |